Computed bond dissociation enthalpies (isolated molecules, 298.15 K, some bonds left out, ±2 kJ/mol):

CS(=O)COC(=O)O:

| bond | radicals formed | bond dissociation enthalpy (kJ/mol) |
| --- | --- | --- |
| C-S | C[S]=O + [CH2]OC(=O)O | 209 |
| C-S | [CH3] + O=[S]COC(=O)O | 229 |
| C-O | [CH2]S(C)=O + [O]C(=O)O | 357 |
| C-H | CS(=O)[CH]OC(=O)O + [H] | 414 |
| C-H | [CH2]S(=O)COC(=O)O + [H] | 425 |
| O-H | CS(=O)COC([O])=O + [H] | 466 |
| C-O | CS(=O)CO[C]=O + [OH] | 468 |

C[Si](C)(C)COC(=O)O:

| bond | radicals formed | bond dissociation enthalpy (kJ/mol) |
| --- | --- | --- |
| C-O | [CH2][Si](C)(C)C + [O]C(=O)O | 353 |
| C-Si | C[Si](C)C + [CH2]OC(=O)O | 368 |
| C-O | C[Si](C)(C)C[O] + O=[C]O | 388 |
| C-Si | [CH3] + C[Si](C)COC(=O)O | 390 |
| C-H | C[Si](C)(C)[CH]OC(=O)O + [H] | 394 |
| C-H | [CH2][Si](C)(C)COC(=O)O + [H] | 425 |
| O-H | C[Si](C)(C)COC([O])=O + [H] | 458 |
| C-O | C[Si](C)(C)CO[C]=O + [OH] | 466 |

Cc1ccc(COC(=O)O)cc1:

| bond | radicals formed | bond dissociation enthalpy (kJ/mol) |
| --- | --- | --- |
| C-O | [CH2]c1ccc(C)cc1 + [O]C(=O)O | 323 |
| C-H | Cc1ccc([CH]OC(=O)O)cc1 + [H] | 364 |
| C-H | [CH2]c1ccc(COC(=O)O)cc1 + [H] | 374 |
| C-O | Cc1ccc(C[O])cc1 + O=[C]O | 427 |
| C-C | Cc1cc[c]cc1 + [CH2]OC(=O)O | 431 |
| C-C | [CH3] + O=C(O)OCc1cc[c]cc1 | 433 |
| O-H | Cc1ccc(COC([O])=O)cc1 + [H] | 460 |
| C-O | Cc1ccc(CO[C]=O)cc1 + [OH] | 466 |
| C-H | Cc1[c]cc(COC(=O)O)cc1 + [H] | 471 |
| C-H | Cc1c[c]c(COC(=O)O)cc1 + [H] | 472 |

N#CCCOC(=O)O:

| bond | radicals formed | bond dissociation enthalpy (kJ/mol) |
| --- | --- | --- |
| C-C | [CH2]C#N + [CH2]OC(=O)O | 345 |
| C-O | [CH2]CC#N + [O]C(=O)O | 375 |
| C-H | N#C[CH]COC(=O)O + [H] | 395 |
| C-H | N#CC[CH]OC(=O)O + [H] | 420 |
| C-O | N#CCC[O] + O=[C]O | 424 |
| O-H | N#CCCOC([O])=O + [H] | 466 |
| C-O | N#CCCO[C]=O + [OH] | 472 |
| C-C | [C]#N + [CH2]COC(=O)O | 503 |

NCOC(=O)O:

| bond | radicals formed | bond dissociation enthalpy (kJ/mol) |
| --- | --- | --- |
| C-O | [CH2]N + [O]C(=O)O | 370 |
| C-N | [NH2] + [CH2]OC(=O)O | 384 |
| C-H | N[CH]OC(=O)O + [H] | 414 |
| C-O | NC[O] + O=[C]O | 425 |
| N-H | [NH]COC(=O)O + [H] | 434 |
| O-H | NCOC([O])=O + [H] | 461 |
| C-O | NCO[C]=O + [OH] | 464 |

Nc1ccc(COC(=O)O)cc1:

| bond | radicals formed | bond dissociation enthalpy (kJ/mol) |
| --- | --- | --- |
| C-O | [CH2]c1ccc(N)cc1 + [O]C(=O)O | 322 |
| C-H | Nc1ccc([CH]OC(=O)O)cc1 + [H] | 364 |
| N-H | [NH]c1ccc(COC(=O)O)cc1 + [H] | 383 |
| C-O | Nc1ccc(C[O])cc1 + O=[C]O | 428 |
| C-C | Nc1cc[c]cc1 + [CH2]OC(=O)O | 436 |
| C-N | [NH2] + O=C(O)OCc1cc[c]cc1 | 438 |
| O-H | Nc1ccc(COC([O])=O)cc1 + [H] | 459 |
| C-O | Nc1ccc(CO[C]=O)cc1 + [OH] | 465 |
| C-H | Nc1c[c]c(COC(=O)O)cc1 + [H] | 472 |
| C-H | Nc1[c]cc(COC(=O)O)cc1 + [H] | 474 |

O=C(O)OCC(F)(F)F:

| bond | radicals formed | bond dissociation enthalpy (kJ/mol) |
| --- | --- | --- |
| C-O | [O]C(=O)O + [CH2]C(F)(F)F | 366 |
| C-C | [CH2]OC(=O)O + F[C](F)F | 402 |
| C-H | O=C(O)O[CH]C(F)(F)F + [H] | 421 |
| C-O | O=[C]O + [O]CC(F)(F)F | 421 |
| O-H | [O]C(=O)OCC(F)(F)F + [H] | 467 |
| C-O | O=[C]OCC(F)(F)F + [OH] | 471 |
| C-F | O=C(O)OC[C](F)F + [F] | 530 |

O=C(O)OCC(F)F:

| bond | radicals formed | bond dissociation enthalpy (kJ/mol) |
| --- | --- | --- |
| C-O | [O]C(=O)O + [CH2]C(F)F | 372 |
| C-C | [CH2]OC(=O)O + F[CH]F | 389 |
| C-H | O=C(O)O[CH]C(F)F + [H] | 420 |
| C-O | O=[C]O + [O]CC(F)F | 424 |
| C-H | O=C(O)OC[C](F)F + [H] | 429 |
| O-H | [O]C(=O)OCC(F)F + [H] | 466 |
| C-O | O=[C]OCC(F)F + [OH] | 473 |
| C-F | O=C(O)OC[CH]F + [F] | 498 |